Geometry, computed (gas phase, Å, at the energy minimum)

18
C3H5NO8S
H -2.061 0.731 -0.222
O -2.595 0.012 3.453
O 0.689 -0.565 0.468
O -2.280 -1.175 1.302
S -1.797 -0.352 2.355
H 1.309 -1.451 -1.649
H 0.963 -0.566 -3.181
C -1.137 1.022 0.275
N 2.422 0.287 -1.949
O -1.274 0.999 1.684
O -0.475 -0.930 2.932
C -0.023 0.128 -0.208
H 0.160 -1.005 2.192
O 3.380 -0.213 -2.507
O 0.071 0.209 -1.550
H -0.892 2.048 0.013
C 1.136 -0.487 -2.116
O 2.405 1.307 -1.291
SMILES: O=C(COS(=O)(=O)O)OC[N+](=O)[O-]

17
C3H7O5PS
O -1.718 -0.041 -0.224
H -1.986 -0.909 2.677
O -0.090 0.119 1.308
O 1.822 1.823 -1.290
C -2.659 0.319 0.801
H -2.276 1.167 1.358
S -3.074 -1.029 1.909
C 0.476 -0.529 -0.936
H -0.003 -0.406 -1.903
P 2.005 0.438 -0.877
O 3.019 -0.387 -1.770
H 1.850 0.231 1.216
C -0.450 -0.114 0.172
H 0.722 -1.582 -0.792
H 3.359 0.167 -2.479
O 2.567 0.148 0.563
H -3.563 0.585 0.265
SMILES: O=C(CP(=O)(O)O)OCS

12
C3H5BrO2S
O 0.463 -1.195 0.514
H -1.097 0.984 1.592
C -1.389 0.329 0.771
H 1.693 -0.803 -1.427
H 1.590 0.738 -2.372
Br 3.005 1.005 -0.355
S -2.504 -0.967 1.347
C -0.125 -0.213 0.162
C 1.544 0.269 -1.399
H -1.927 0.927 0.041
H -1.555 -1.679 1.965
O 0.302 0.604 -0.839
SMILES: O=C(CS)OCBr

12
C3H5ClO2S
S -2.445 1.472 0.903
Cl 2.311 -0.983 -1.767
C -1.613 0.086 0.102
C 1.894 -0.919 -0.043
H -1.972 -0.047 -0.918
O 0.460 1.294 -0.138
H -1.765 2.418 0.247
C -0.120 0.260 0.030
H -1.854 -0.813 0.662
O 0.499 -0.944 0.139
H 2.282 -1.814 0.423
H 2.322 -0.010 0.361
SMILES: O=C(CS)OCCl

13
C3H4BrNO4
H -1.752 1.020 2.448
H 0.113 -1.996 -0.099
O 2.420 -1.645 -0.881
H -0.633 -1.137 -1.483
H -0.188 1.745 1.900
C 0.176 -1.138 -0.760
Br -2.096 2.622 0.587
O -0.921 0.122 0.856
C -1.129 1.295 1.609
O 0.940 1.038 -0.048
N 1.460 -1.222 -1.502
C 0.153 0.146 0.035
O 1.457 -0.850 -2.662
SMILES: O=C(C[N+](=O)[O-])OCBr

20
C6H9NO4
C -1.130 -1.355 -0.785
C 0.400 2.526 0.697
H 0.123 -3.108 -1.316
C -0.182 -0.409 -1.443
C -0.704 -2.075 0.463
H -1.616 -3.514 -0.970
H 0.485 3.268 -0.089
N 1.424 2.828 1.727
H -0.575 2.566 1.173
O -0.241 0.902 -0.823
C -0.800 -2.822 -0.835
H -1.459 -2.264 1.210
H -2.175 -1.088 -0.866
O 1.158 2.527 2.878
O 1.512 0.397 0.516
C 0.649 1.139 0.141
H 0.840 -0.776 -1.384
H 0.281 -1.857 0.846
H -0.450 -0.226 -2.480
O 2.460 3.342 1.339
SMILES: O=C(C[N+](=O)[O-])OCC1CC1